Computed bond dissociation enthalpies (isolated molecules, 298.15 K, ±0.02 eV)

COc1cccc(NCCN)c1

bond	radicals formed	bond dissociation enthalpy (eV)
C-O	[CH3] + NCCNc1cccc([O])c1	2.739
C-N	COc1cccc([NH])c1 + [CH2]CN	3.249
C-C	[CH2]Nc1cccc(OC)c1 + [CH2]N	3.273
C-N	[CH2]CNc1cccc(OC)c1 + [NH2]	3.805
N-H	COc1cccc([N]CCN)c1 + [H]	3.854
C-H	COc1cccc(N[CH]CN)c1 + [H]	3.907
C-H	COc1cccc(NC[CH]N)c1 + [H]	4.055
C-H	[CH2]Oc1cccc(NCCN)c1 + [H]	4.221
N-H	COc1cccc(NCC[NH])c1 + [H]	4.351
C-N	COc1c[c]ccc1 + [NH]CCN	4.392
C-O	C[O] + NCCNc1c[c]ccc1	4.410
C-H	COc1c[c]cc(NCCN)c1 + [H]	4.862
C-H	COc1[c]ccc(NCCN)c1 + [H]	4.927
C-H	COc1[c]c(NCCN)ccc1 + [H]	4.929
C-H	COc1cc[c]c(NCCN)c1 + [H]	4.940

C=C(C(F)F)C1CO1

bond	radicals formed	bond dissociation enthalpy (eV)
C-H	C=C([C](F)F)C1CO1 + [H]	3.978
C-H	C=C([C]1CO1)C(F)F + [H]	4.087
C-C	C=[C]C1CO1 + F[CH]F	4.447
C-H	C=C(C(F)F)C1[CH]O1 + [H]	4.520
C-F	C=C([CH]F)C1CO1 + [F]	4.580
C-C	C=[C]C(F)F + [CH]1CO1	4.693
C-H	[CH]=C(C(F)F)C1CO1 + [H]	4.934